## Geometry, calculated (isolated molecules, Å, at the energy minimum)

### CC(=O)N[C@]1(CN)C[C@H]2CN(C(N)=O)CN[C@]23CCS[C@H]3C1, C14H25N5O2S

47
CC(=O)N[C@]1(CN)C[C@H]2CN(C(N)=O)CN[C@]23CCS[C@H]3C1
C 1.3074 -2.1207 1.9773
H 3.3527 2.1410 2.5322
H 0.8832 2.0150 0.1674
C -1.9852 3.9109 -1.7761
H 1.0054 1.7799 2.4983
H 2.6672 -1.0741 0.8398
N 1.6620 -1.1854 0.9204
H 1.5185 0.2924 3.2783
H -2.6952 3.7067 -0.9773
N -0.1152 -2.3566 1.9607
H -1.3525 4.7467 -1.4843
N -1.1974 1.6759 -1.2578
C -0.9016 -0.2456 -2.7657
H -2.6930 0.5679 -3.3106
H -2.6121 -1.0279 -3.5669
O -1.9092 -3.5252 1.1892
H -1.9402 -1.3935 2.0837
C 3.0466 1.2195 2.0446
C -0.9658 -0.5102 -0.2720
C 1.0145 0.5710 -1.3806
H -1.9627 1.6917 -0.6075
C 1.4107 1.0762 -0.0124
S 3.1845 1.4039 0.2234
H 1.4830 -0.3955 -1.5721
H -0.9554 0.8646 1.4081
N 0.1740 -4.2750 0.6541
H -0.4056 0.3062 -3.5664
H -0.6928 -0.7702 3.1726
H 3.7238 0.4274 2.3602
C -0.4874 -0.0833 1.1224
C -0.7023 -3.3774 1.2465
H -2.0545 -0.5894 -0.2896
O -0.3313 2.7590 -3.0562
H 0.9839 -3.8780 0.2072
H 1.5507 -1.7458 2.9794
H 1.8470 -3.0533 1.8451
C 1.5863 0.8670 2.3554
N -2.3546 -0.2997 -2.9164
H -2.5225 4.2006 -2.6755
H 1.3171 1.2689 -2.1589
H -0.5139 -1.2651 -2.7680
C 1.0339 0.1287 1.1260
C -0.8868 -1.1397 2.1632
H -0.3273 -4.9235 0.0706
C -1.0965 2.7331 -2.1052
H -0.5802 -1.5077 -0.4823
C -0.5112 0.3887 -1.4245

Rotational constants (GHz): 0.338, 0.232, 0.165

### CC(=O)N[C@]1(CN)C[C@H]2CN(C(N)=O)CN[C@]23CCS[C@@H]3C1, C14H25N5O2S

47
CC(=O)N[C@]1(CN)C[C@H]2CN(C(N)=O)CN[C@]23CCS[C@@H]3C1
H 2.2071 2.3397 -1.8111
N -1.4757 -2.6436 -0.1367
H -0.1859 -4.1731 0.4596
C 1.5382 1.4893 -1.9501
H -1.2477 5.3146 0.2682
N -0.4460 -3.7518 -1.9178
S 2.8067 -0.2832 2.2995
C -0.8010 -0.3379 0.4372
H -2.7087 -0.9884 -0.3632
C 0.2336 -0.8342 2.7018
H 1.4718 -2.6856 1.2248
N 0.6945 -2.2946 0.7038
C -1.6802 4.5176 -0.3342
C 1.5767 -1.1199 3.3511
O -1.2715 2.7075 1.1609
H -0.9301 -3.2246 1.7454
C 1.6888 -0.1035 0.8639
C -1.0343 3.2128 0.0716
N -0.1708 2.7020 -0.8392
H -1.1669 0.5036 1.0256
H 0.2797 0.8690 -3.4476
H 1.7913 -2.1874 3.3964
H 2.1454 0.5785 -1.9350
H -2.7408 4.4635 -0.1043
H 0.4524 -3.6702 -1.4684
H -0.5392 -1.5164 3.0603
O -2.1477 -2.2771 -2.2837
H 1.4541 1.8695 -3.9606
H 2.2933 1.9253 0.4477
H 1.6440 -0.7162 4.3582
H -0.0821 0.1810 2.9481
H 0.7976 1.7862 1.3576
C 0.4212 -0.9242 1.1803
H -1.5431 4.7568 -1.3863
C -1.9493 -1.3464 0.3260
H -0.3909 -3.7745 -2.9223
H -1.2365 0.4883 -1.5134
H 0.1613 -0.5733 -1.4680
N 0.8110 1.6946 -3.2014
C -0.4690 -3.1657 0.7523
C 1.3712 1.3491 0.5433
C -1.3953 -2.8305 -1.5020
H -2.4150 -1.4952 1.3019
H 2.1835 -0.5741 0.0144
C 0.5665 1.4398 -0.7667
C -0.3656 0.2130 -0.9179
H -0.1963 3.0901 -1.7700

Rotational constants (GHz): 0.306, 0.243, 0.182

### CC(=O)N[C@]1(CN)C[C@H]2CN(C(N)=O)CN[C@@]23CCS[C@@H]3C1, C14H25N5O2S

47
CC(=O)N[C@]1(CN)C[C@H]2CN(C(N)=O)CN[C@@]23CCS[C@@H]3C1
C -0.7487 1.4016 -2.2321
H -1.0938 0.4157 -2.5416
H 2.5741 3.4251 1.1354
C 0.6302 -1.7011 0.9598
C 0.5648 1.1136 -0.2142
H 1.7148 0.4780 1.4340
O -0.4574 -2.3551 -1.7176
H 1.7276 -1.2180 2.7440
C -2.1981 3.2083 -1.2631
H -2.0566 1.7796 0.7617
C 1.7327 -1.1030 0.0399
C -0.9371 -4.5839 -1.0297
H 1.4874 -1.2574 -1.0087
H -0.9025 3.9197 -2.7066
H -0.8560 -5.2146 -0.1474
N 0.1050 -2.9523 0.4149
H 0.5163 2.3549 1.5629
C -1.9216 1.1077 -0.0852
H -0.7221 2.0148 -3.1267
N 0.6004 1.2759 -1.6738
H -0.6869 -0.4458 -0.8077
H -0.2917 -0.0944 2.1427
H -0.3543 -2.1330 3.5326
C 1.7809 0.3762 0.3485
H 0.0146 3.2218 0.1160
H 0.7858 -3.2159 3.9366
C 2.1702 2.9154 0.2649
N -1.7295 1.9274 -1.2880
C -0.4142 -3.1815 -0.8173
O -2.9519 3.6118 -0.3916
H 1.1854 2.0572 -1.9355
C 0.7052 2.4703 0.4942
H -1.9783 -4.5195 -1.3370
H 2.2557 3.5889 -0.5861
C -0.6747 0.2467 0.0333
H 2.0835 -2.8100 2.0718
H -2.0675 4.9889 -2.1247
N 0.3153 -2.7885 3.1515
N -1.8198 4.0331 -2.3148
S 3.1872 1.4184 -0.1042
H -1.4374 -1.2165 1.4216
C -0.5129 -0.6672 1.2358
H -2.8201 0.4915 -0.1717
H 2.6792 -1.6020 0.2525
C 1.2792 -2.1064 2.2889
H -0.3783 -5.0357 -1.8461
H -0.0843 -3.6406 1.1278

Rotational constants (GHz): 0.370, 0.203, 0.166

### O=CNC(=S)NCF, C3H5FN2OS

13
O=CNC(=S)NCF
O 1.3522 -1.8544 0.5848
C 1.5789 -1.4883 -0.5494
N -0.4714 0.1268 0.5150
H 2.3387 -1.9646 -1.1795
F -0.8244 1.9674 1.8562
H 0.0181 -0.6091 1.0115
H -1.9404 0.3136 1.9307
H -2.1254 1.3477 0.4663
H 1.2378 -0.2569 -2.1439
C -1.4348 0.9239 1.1879
N 0.9497 -0.4628 -1.2011
C -0.0569 0.3896 -0.7383
S -0.6222 1.5671 -1.7404

Rotational constants (GHz): 2.091, 1.335, 0.862

### C=C(c1c(OC)cc(F)c(C(=O)CCl)c1C)S(N)(=O)=O, C12H13ClFNO4S

33
C=C(c1c(OC)cc(F)c(C(=O)CCl)c1C)S(N)(=O)=O
C -1.2280 1.1902 1.1654
O -2.3015 -1.0496 0.1032
C 4.1799 -1.3357 -0.7149
C -1.5008 1.0589 2.4618
H -2.1501 1.7636 2.9603
H -2.1962 1.5009 -1.6443
H -2.8734 -2.3569 -1.4097
H -1.0697 0.2457 3.0291
C 3.1940 -0.1863 -0.8483
C 1.1072 -1.5503 -1.0547
C 0.9805 0.5163 0.1540
H 4.1068 -2.0058 -1.5657
O 3.6159 0.9046 -1.1601
C -0.3768 0.2649 0.3765
H -2.4179 -3.1215 0.1348
C 1.6288 1.7470 0.7232
C -0.9782 -0.8974 -0.1437
C -0.2346 -1.8179 -0.8692
O -2.8717 3.1975 1.1580
O -0.8706 3.2770 -0.3249
H 1.0251 2.1648 1.5222
H 1.7405 2.5058 -0.0472
H -3.5063 1.2612 -0.6158
H 5.1758 -0.9125 -0.6496
S -1.9393 2.5607 0.2903
C -2.9060 -2.2615 -0.3238
H -3.9375 -2.2092 0.0065
N -2.7952 1.9031 -0.9368
F 1.8072 -2.4445 -1.7733
C 1.7445 -0.4184 -0.5778
H -0.6517 -2.7180 -1.2895
H 2.6194 1.5186 1.1102
Cl 3.8799 -2.2952 0.7536

Rotational constants (GHz): 0.493, 0.188, 0.159

### C(#Cc1cncc2c3c(ccc12)CCSC3)c1ccccc1, C20H15NS

37
C(#Cc1cncc2c3c(ccc12)CCSC3)c1ccccc1
C -0.0779 -0.7585 -3.1246
C -1.4722 2.4839 5.8660
H -0.3543 0.4684 -4.8316
N 2.0778 -2.8343 0.6875
C -0.7404 1.8816 3.6434
C 0.6929 -1.7773 -2.6062
C -0.9981 3.1895 3.2168
H -2.1038 4.5189 6.1307
H 1.1738 -3.8364 -2.9528
H 1.5250 -0.9739 -5.4960
H 1.7724 -1.9699 2.5434
C -0.3940 0.2070 -0.9047
H 0.1509 -1.3124 -6.5504
C 0.4219 -0.8058 -0.3501
C 1.2935 -2.8763 -3.4522
H -0.7847 0.5256 5.3052
H -1.2343 1.0023 -2.6813
C 0.7210 -0.8757 1.0398
C -0.6209 0.2208 -2.2501
C 0.2021 0.0884 1.9512
H -1.6574 2.2081 6.8944
C -1.4861 4.1325 4.1109
H -1.4367 -0.9115 -4.7597
H 2.2650 -3.5369 -1.2083
C -0.9820 1.5362 4.9781
H 2.3662 -2.7089 -3.5772
C 0.9694 -1.7934 -1.1994
S 0.5380 -3.1070 -5.0696
C -1.7241 3.7831 5.4364
C 0.5072 -1.3666 -5.5236
C 1.8006 -2.7738 -0.5981
H -0.8198 0.9582 -0.2547
C -0.4042 -0.5968 -4.5904
H -0.8079 3.4559 2.1869
C -0.2337 0.9112 2.7267
H -1.6792 5.1404 3.7725
C 1.5340 -1.8964 1.4913

Rotational constants (GHz): 0.716, 0.100, 0.088